Conformers of COC(=O)N(O)[C@@H]1C[C@@H](CN(N)c2ncns2)CCC[C@@H]1NO (computed, gas phase, atoms numbered as in the SMILES, hydrogens last, ±0.4 kJ/mol)

{"conformer": "1", "shape": "C1-O2-C3-O4 0°; O2-C3-N5-O6 14°; C3-N5-O6-H27 43°; C3-N5-C7-C8 59°; C8-C9-C10-N11 -43°; hydrogen bond O23-H···O4 1.86 Å", "energy_above_the_lowest_kj_per_mol": 0.0}
{"conformer": "2", "shape": "C1-O2-C3-O4 4°; O2-C3-N5-O6 -171°; C3-N5-O6-H27 -6°; C3-N5-C7-C8 -92°; C8-C9-C10-N11 -58°; hydrogen bond O6-H···O4 1.89 Å", "energy_above_the_lowest_kj_per_mol": 3.8}
{"conformer": "3", "shape": "C1-O2-C3-O4 3°; O2-C3-N5-O6 171°; C3-N5-O6-H27 15°; C3-N5-C7-C8 -157°; C8-C9-C10-N11 180°; hydrogen bond O6-H···O4 1.91 Å", "energy_above_the_lowest_kj_per_mol": 9.3}
{"conformer": "4", "shape": "C1-O2-C3-O4 2°; O2-C3-N5-O6 -170°; C3-N5-O6-H27 -6°; C3-N5-C7-C8 -74°; C8-C9-C10-N11 -51°; hydrogen bond O6-H···O4 1.89 Å", "energy_above_the_lowest_kj_per_mol": 10.2}
{"conformer": "5", "shape": "C1-O2-C3-O4 1°; O2-C3-N5-O6 14°; C3-N5-O6-H27 47°; C3-N5-C7-C8 58°; C8-C9-C10-N11 115°; hydrogen bond O23-H···O4 1.86 Å", "energy_above_the_lowest_kj_per_mol": 15.7}